# Calculated proton affinities (gas phase, 298.15 K, from a machine-learned potential, ±0.4 kcal/mol)

## NCc1ccc(C=O)o1

ion formed: atom | proton affinity (kcal/mol)
[NH3+]Cc1ccc(C=O)o1: N | 213.9
NCc1ccc(C=[OH+])o1: O | 208.1

## O=CCSC(=O)CO

O=CCSC(=[OH+])CO: O | 199.9
O=CCSC(=O)C[OH2+]: O | 189.8
O=CC[SH+]C(=O)CO: S | 185.9

## C#CCC(C)(C)N

C#CCC(C)(C)[NH3+]: N | 223.4

## COCPC(F)F

COC[PH2+]C(F)F: P | 197.4
C[OH+]CPC(F)F: O | 192.1